# Bond lengths and angles, computed (isolated molecules, atoms numbered as in the SMILES, hydrogens last)

## CC(=O)Nc1cccc(S)n1

| bond | length (Å) |
| --- | --- |
| C1-C2 | 1.509 |
| C2=O3 | 1.214 |
| C2-N4 | 1.372 |
| N4-C5 | 1.396 |
| C5:C6 | 1.393 |
| C6:C7 | 1.389 |
| C7:C8 | 1.385 |
| C8:C9 | 1.394 |
| C9-S10 | 1.762 |
| C9:N11 | 1.329 |
| N11:C5 | 1.337 |
| C1-H12 | 1.088 |
| C1-H13 | 1.085 |
| C1-H14 | 1.089 |
| N4-H15 | 1.006 |
| C6-H16 | 1.076 |
| C7-H17 | 1.081 |
| C8-H18 | 1.080 |
| S10-H19 | 1.336 |

| angle | value (degrees) |
| --- | --- |
| C1-C2-O3 | 122.2 |
| C1-C2-N4 | 114.0 |
| O3-C2-N4 | 123.7 |
| C2-N4-C5 | 128.7 |
| N4-C5-C6 | 124.0 |
| N4-C5-N11 | 112.2 |
| C6-C5-N11 | 123.8 |
| C5-C6-C7 | 116.9 |
| C6-C7-C8 | 120.5 |
| C7-C8-C9 | 117.5 |
| C8-C9-S10 | 118.7 |
| C8-C9-N11 | 123.4 |
| S10-C9-N11 | 117.9 |
| C9-N11-C5 | 117.9 |

## CO[C@H]1C=CCOO1

| bond | length (Å) |
| --- | --- |
| C1-O2 | 1.419 |
| O2-C3 | 1.387 |
| C3-C4 | 1.497 |
| C4=C5 | 1.329 |
| C5-C6 | 1.496 |
| C6-O7 | 1.414 |
| O7-O8 | 1.454 |
| O8-C3 | 1.414 |
| C1-H9 | 1.094 |
| C1-H10 | 1.089 |
| C1-H11 | 1.085 |
| C3-H12 | 1.099 |
| C4-H13 | 1.080 |
| C5-H14 | 1.081 |
| C6-H15 | 1.094 |
| C6-H16 | 1.091 |

| angle | value (degrees) |
| --- | --- |
| C1-O2-C3 | 112.7 |
| O2-C3-C4 | 109.1 |
| O2-C3-O8 | 113.9 |
| C4-C3-O8 | 111.4 |
| C3-C4-C5 | 120.0 |
| C4-C5-C6 | 119.8 |
| C5-C6-O7 | 110.8 |
| C6-O7-O8 | 105.6 |
| O7-O8-C3 | 107.6 |